**Reaction energies, calculated (gas phase, 298.15 K, from a machine-learned potential, ±0.7 kcal/mol)**

reaction: type | heat of reaction (kcal/mol) | ΔG (kcal/mol)
- NC1CCCC(Br)O1 ⇌ NC1CCC=CO1 + hydrogen bromide, Br: loss of hydrogen bromide | 17.2 | 6.0
- NC1CCCC(Br)O1 + chlorine, ClCl ⇌ NC1OC(Br)CCC1Cl + hydrogen chloride, Cl: chlorination of a saturated carbon | -28.5 | -28.0
- NC1CCCC(Br)O1 + ammonia, N ⇌ NC1CCCC(N)O1 + hydrogen bromide, Br: exchange of bromine for amino | 1.4 | 2.0
- NC1CCCC(Br)O1 + hydrogen chloride, Cl ⇌ NC1CCCC(Cl)O1 + hydrogen bromide, Br: exchange of bromine for chlorine | 1.8 | 1.8
- NC1CCCC(Br)O1 + chlorine, ClCl ⇌ NC1CCCC(Cl)(Br)O1 + hydrogen chloride, Cl: chlorination of a saturated carbon | -27.8 | -27.0
- NC1CCCC(C(=O)O)O1 + methane, C ⇌ CC1CCCC(N)O1 + formic acid, O=CO: exchange of groups with methane | 6.3 | 4.3
- NC1CCCC(C(=O)O)O1 + methanol, CO ⇌ COC(=O)C1CCCC(N)O1 + water, O: esterification with methanol | -2.9 | -2.0
- NC1CCCC(C(=O)O)O1 + chlorine, ClCl ⇌ NC1CCC(Cl)C(C(=O)O)O1 + hydrogen chloride, Cl: chlorination of a saturated carbon | -27.6 | -27.3
- NC1CCCC(C(=O)O)O1 + chlorine, ClCl ⇌ NC1OC(C(=O)O)CCC1Cl + hydrogen chloride, Cl: chlorination of a saturated carbon | -30.0 | -29.2
- NC1CCCC(C(=O)O)O1 + methylamine, CN ⇌ CNC(=O)C1CCCC(N)O1 + water, O: condensation of the acid with methylamine | -9.7 | -9.2
- NC1CCCC(C(=O)O)O1 ⇌ NC1CCCCO1 + carbon dioxide, O=C=O: loss of carbon dioxide | -5.5 | -16.3
- NC1CCCC(C(F)(F)F)O1 + methane, C ⇌ CC1CCCC(N)O1 + fluoroform, FC(F)F: exchange of groups with methane | 5.6 | 3.9
- NC1CCCC(C(F)(F)F)O1 + chlorine, ClCl ⇌ NC1OC(C(F)(F)F)CCC1Cl + hydrogen chloride, Cl: chlorination of a saturated carbon | -29.9 | -29.0
- NC1CCCC(C(F)(F)F)O1 + chlorine, ClCl ⇌ NC1(Cl)CCCC(C(F)(F)F)O1 + hydrogen chloride, Cl: chlorination of a saturated carbon | -34.4 | -33.5
- NC1CCCC(C2CC2)O1 + chlorine, ClCl ⇌ NC1(Cl)CCCC(C2CC2)O1 + hydrogen chloride, Cl: chlorination of a saturated carbon | -35.4 | -34.5
- NC1CCCC(C2CC2)O1 + hydrogen, [H][H] ⇌ CC(C)C1CCCC(N)O1: opening of the three-membered ring with hydrogen | -37.4 | -29.4
- NC1CCCC(C2CC2)O1 + chlorine, ClCl ⇌ NC1CCCC(C2CC2Cl)O1 + hydrogen chloride, Cl: chlorination of a saturated carbon | -28.8 | -28.2
- NC1CCCC(C2CC2)O1 + hydrogen, [H][H] ⇌ CCCC1CCCC(N)O1: opening of the three-membered ring with hydrogen | -35.8 | -28.2